Heats of reaction (computed, gas phase, 298.15 K, ±0.6 kcal/mol)

reaction                                                                            reaction enthalpy (kcal/mol)  ΔG (kcal/mol)  log10 K
C(=CC1CO1)C1CC1 + water, O = OCC(O)C=CC1CC1                                         -21.5                         -10.8          7.9
C(=CC1CO1)C1CC1 + bromine, BrBr = BrC(C1CC1)C(Br)C1CO1                              -28.7                         -16.9          12.4
C(=CC1CO1)C1CC1 + 1,3-butadiene, C=CC=C = C1=CCC(C2CO2)C(C2CC2)C1                   -38.9                         -23.3          17.1
C(=CC1CO1)C1CC1 + chlorine, ClCl = ClC1(C=CC2CC2)CO1 + hydrogen chloride, Cl        -30.5                         -29.7          21.8
C(=CC1CO1)C1CC1 + hydrogen bromide, Br = BrC(CC1CC1)C1CO1                           -17.2                         -6.3           4.6
C(=CC1CO1)C1CC1 + methane, C = vinylcyclopropane, C=CC1CC1 + methyloxirane, CC1CO1  5.2                           3.4            -2.5
C(=CC1CO1)C1CC1 + water, O = OC(CC1CC1)C1CO1                                        -11.0                         0.7            -0.5
C(=CC1CO1)C1CC1 + hydrogen, [H][H] = CCCC=CC1CO1                                    -35.5                         -27.9          20.4